**Isomers (computed, isolated molecules, 298.15 K, machine-learned potential, ±1 kJ/mol)**

C12H14O2

isomer: relative enthalpy (kJ/mol)
CC(=O)[C@@H]1C[C@H](c2ccccc2)CO1: 0
CC(=O)[C@@H]1C[C@@H](c2ccccc2)CO1: 0

C10H8N2O

O/N=C\c1ccc2cnccc2c1: 12
O/N=C/c1ccc2cnccc2c1: 0

C15H21N2O4P

CO/C(=C\[P@@](C)CC#N)c1nc(OCCO)c(C)cc1OC: 5
CO/C(=C/[P@@](C)CC#N)c1nc(OCCO)c(C)cc1OC: 0

C8H11BO3

C=C/C=C(/CC=C)C(=O)B(O)O: 16
C=C/C=C(\CC=C)C(=O)B(O)O: 0